**Reaction enthalpies from bond strengths, calculated (isolated molecules, 298.15 K, bond dissociation enthalpies in kcal/mol, machine-learned potential, ±0.5 kcal/mol)**

CN(C)CCS(C)=O + water (O) -> CS(=O)CCO + dimethylamine (CNC)
Broken: C-N in CN(C)CCS(C)=O 77.9, O-H in water (O) 118.6
Formed: C-O in CS(=O)CCO 95.1, N-H in dimethylamine (CNC) 93.8
ΔH = 196.5 - 188.9 = 7.6 kcal/mol